Calculated bond dissociation enthalpy by substituent (isolated molecules, 298.15 K, ±0.6 kcal/mol):

{"substituent": "tert-butyl", "molecule": "CC(C)(C)c1cc(C(F)(F)F)on1", "product": "CC(C)(C)c1[c]c(C(F)(F)F)on1 + [H]", "bond_dissociation_enthalpy_kcal_per_mol": 121.7}
{"substituent": "methylsulfonyl", "molecule": "CS(=O)(=O)c1cc(C(F)(F)F)on1", "product": "CS(=O)(=O)c1[c]c(C(F)(F)F)on1 + [H]", "bond_dissociation_enthalpy_kcal_per_mol": 124.7}
{"substituent": "amino", "molecule": "Nc1cc(C(F)(F)F)on1", "product": "Nc1[c]c(C(F)(F)F)on1 + [H]", "bond_dissociation_enthalpy_kcal_per_mol": 122.2}
{"substituent": "hydroxy", "molecule": "Oc1cc(C(F)(F)F)on1", "product": "Oc1[c]c(C(F)(F)F)on1 + [H]", "bond_dissociation_enthalpy_kcal_per_mol": 123.5}
{"substituent": "nitro", "molecule": "O=[N+]([O-])c1cc(C(F)(F)F)on1", "product": "O=[N+]([O-])c1[c]c(C(F)(F)F)on1 + [H]", "bond_dissociation_enthalpy_kcal_per_mol": 125.1}